Bonds broken and formed, computed (gas phase, 298.15 K, bond dissociation enthalpies in kJ/mol, ±2 kJ/mol)

CC(C=O)CCC=O + hydrogen sulfide, S -> CC(C=O)CCS + formaldehyde, C=O
Broken: C-C in CC(C=O)CCC=O 355.3, S-H in hydrogen sulfide, S 380.5
Formed: C-S in CC(C=O)CCS 315.8, C-H in formaldehyde, C=O 368.5
ΔH = 735.8 - 684.3 = 51.5 kJ/mol

CC(C=O)CCN(C)C + hydrogen bromide, Br -> bromomethane, CBr + CN(C)CCCC=O
Broken: C-C in CC(C=O)CCN(C)C 337.1, Br-H in hydrogen bromide, Br 364.7
Formed: C-Br in bromomethane, CBr 293.5, C-H in CN(C)CCCC=O 380.7
ΔH = 701.8 - 674.2 = 27.6 kJ/mol

CC(C=O)CC[N+](=O)[O-] + hydrogen sulfide, S -> methanethiol, CS + O=CCCC[N+](=O)[O-]
Broken: C-C in CC(C=O)CC[N+](=O)[O-] 341.3, S-H in hydrogen sulfide, S 380.5
Formed: C-S in methanethiol, CS 311.1, C-H in O=CCCC[N+](=O)[O-] 386.9
ΔH = 721.8 - 698.0 = 23.8 kJ/mol

CC(CCBr)C(=O)O + chloromethane, CCl -> methane, C + CC(C(=O)O)C(Cl)CBr
Broken: H-C in CC(CCBr)C(=O)O 410.9, C-Cl in chloromethane, CCl 349.7
Formed: H-C in methane, C 438.0, C-Cl in CC(C(=O)O)C(Cl)CBr 342.2
ΔH = 760.6 - 780.2 = -19.6 kJ/mol